Computed vibrations of COC(=O)COC(=O)[C@H](N)F, C5H8FNO4 (isolated molecules, harmonic):

Frequencies (harmonic, cm-1): 32, 43, 55, 91, 142, 161, 204, 224, 263, 337, 350, 358, 406, 465, 572, 578, 697, 713, 758, 800, 889, 918, 945, 1019, 1058, 1096, 1148, 1187, 1218, 1237, 1271, 1290, 1312, 1369, 1417, 1466, 1482, 1491, 1498, 1509, 1652, 1818, 1832, 3070, 3096, 3135, 3154, 3159, 3187, 3548, 3655
Zero-point energy: 90.6 kcal/mol
Entropy at 298.15 K (vibrations below 60 cm^-1 counted as 60): 451.5 J/(mol K)
Rotational constants (GHz): 3.008, 0.510, 0.480